# Heats of reaction, calculated (isolated molecules, 298.15 K, machine-learned potential, ±0.7 kcal/mol)

{"reaction": "NCc1cc(-c2ccccc2)on1 + ClCl ⇌ NC(Cl)c1cc(-c2ccccc2)on1 + Cl", "delta_h_kcal_per_mol": -32.4, "gibbs_energy_of_reaction_kcal_per_mol": -31.4}
{"reaction": "NCc1cc(-c2ccccc2)on1 + ClCl ⇌ NCc1cc(-c2ccc(Cl)cc2)on1 + Cl", "delta_h_kcal_per_mol": -29.2, "gibbs_energy_of_reaction_kcal_per_mol": -28.7}
{"reaction": "NCc1cc(-c2ccccc2)on1 + O[N+](=O)[O-] ⇌ NCc1cc(-c2ccc([N+](=O)[O-])cc2)on1 + O", "delta_h_kcal_per_mol": -29.9, "gibbs_energy_of_reaction_kcal_per_mol": -28.5}
{"reaction": "NCc1cc(-c2ccccc2)on1 + ClCl ⇌ NCc1cc(-c2cccc(Cl)c2)on1 + Cl", "delta_h_kcal_per_mol": -29.0, "gibbs_energy_of_reaction_kcal_per_mol": -28.5}
{"reaction": "NCc1cc(-c2ccccc2)on1 + O[N+](=O)[O-] ⇌ NCc1cc(-c2cccc([N+](=O)[O-])c2)on1 + O", "delta_h_kcal_per_mol": -29.8, "gibbs_energy_of_reaction_kcal_per_mol": -28.3}
{"reaction": "NCc1cc(Br)no1 + ClCl ⇌ NCc1onc(Br)c1Cl + Cl", "delta_h_kcal_per_mol": -24.5, "gibbs_energy_of_reaction_kcal_per_mol": -24.1}
{"reaction": "NCc1cc(Br)no1 + C ⇌ CN + Cc1cc(Br)no1", "delta_h_kcal_per_mol": 3.1, "gibbs_energy_of_reaction_kcal_per_mol": 1.1}
{"reaction": "NCc1cc(Br)no1 + Cl ⇌ NCc1cc(Cl)no1 + Br", "delta_h_kcal_per_mol": 1.1, "gibbs_energy_of_reaction_kcal_per_mol": 1.0}
{"reaction": "NCc1cc(Br)no1 + O[N+](=O)[O-] ⇌ NCc1onc(Br)c1[N+](=O)[O-] + O", "delta_h_kcal_per_mol": -22.6, "gibbs_energy_of_reaction_kcal_per_mol": -20.7}
{"reaction": "NCc1cc(Br)no1 + ClCl ⇌ NC(Cl)c1cc(Br)no1 + Cl", "delta_h_kcal_per_mol": -30.8, "gibbs_energy_of_reaction_kcal_per_mol": -29.9}
{"reaction": "NCc1cc(C(=O)O)on1 + C ⇌ CN + Cc1cc(C(=O)O)on1", "delta_h_kcal_per_mol": 3.4, "gibbs_energy_of_reaction_kcal_per_mol": 1.4}
{"reaction": "NCc1cc(C(=O)O)on1 + CN ⇌ CNC(=O)c1cc(CN)no1 + O", "delta_h_kcal_per_mol": -10.7, "gibbs_energy_of_reaction_kcal_per_mol": -10.2}
{"reaction": "NCc1cc(C(=O)O)on1 + CO ⇌ COC(=O)c1cc(CN)no1 + O", "delta_h_kcal_per_mol": -5.4, "gibbs_energy_of_reaction_kcal_per_mol": -4.2}
{"reaction": "NCc1cc(C(=O)O)on1 + O[N+](=O)[O-] ⇌ NCc1noc(C(=O)O)c1[N+](=O)[O-] + O", "delta_h_kcal_per_mol": -20.1, "gibbs_energy_of_reaction_kcal_per_mol": -17.6}
{"reaction": "NCc1cc(C(=O)O)on1 + C ⇌ Cc1cc(CN)no1 + O=CO", "delta_h_kcal_per_mol": 2.6, "gibbs_energy_of_reaction_kcal_per_mol": 0.2}
{"reaction": "NCc1cc(C(=O)O)on1 + ClCl ⇌ NCc1noc(C(=O)O)c1Cl + Cl", "delta_h_kcal_per_mol": -23.8, "gibbs_energy_of_reaction_kcal_per_mol": -23.3}
{"reaction": "NCc1cc(C(=O)O)on1 ⇌ NCc1ccon1 + O=C=O", "delta_h_kcal_per_mol": -8.1, "gibbs_energy_of_reaction_kcal_per_mol": -18.6}
{"reaction": "NCc1cc(C(=O)O)on1 + ClCl ⇌ NC(Cl)c1cc(C(=O)O)on1 + Cl", "delta_h_kcal_per_mol": -31.5, "gibbs_energy_of_reaction_kcal_per_mol": -30.8}